**Computed weakest bonds (isolated molecules, 298.15 K, from a machine-learned potential, ±2 kJ/mol)**

molecule: weakest bond | bond dissociation enthalpy (kJ/mol)
CN(C)CNC(=O)CC(=O)OO: O-O | 192
COOC(C)CC(=O)O: O-O | 168